# Computed bond dissociation enthalpies of CSC(C)=S (isolated molecules, 298.15 K, ±0.4 kcal/mol)

| bond | radicals formed | bond dissociation enthalpy (kcal/mol) |
| --- | --- | --- |
| C-H | [CH2]SC(C)=S + [H] (hydrogen atom) | 95.1 |
| C-H | [CH2]C(=S)SC + [H] (hydrogen atom) | 89.6 |
| C-C | CS[C]=S + [CH3] (methyl radical) | 81.6 |
| C-S | C[S] + C[C]=S | 76.1 |
| C-S | [CH3] (methyl radical) + CC([S])=S | 68.2 |